Calculated reaction enthalpies from bond strengths (isolated molecules, 298.15 K, bond dissociation enthalpies in kcal/mol, from a machine-learned potential, ±0.5 kcal/mol)

FC(F)(F)c1cnco1 + N (ammonia) → Nc1ncoc1C(F)(F)F + [H][H] (hydrogen); broken C-H in FC(F)(F)c1cnco1 120.3, N-H in N (ammonia) 107.2; formed C-N in Nc1ncoc1C(F)(F)F 114.0, H-H in [H][H] (hydrogen) 104.1; ΔH 227.5 - 218.1 = 9.4 kcal/mol